**Conformers, calculated (gas phase, atoms numbered as in the SMILES, hydrogens last, machine-learned potential, ±0.4 kJ/mol)**

OCC/C=C\[C@H]1C[C@@H]1Cl

conformer: shape | relative energy (kJ/mol)
1: H10-O1-C2-C3 -55°; O1-C2-C3-C4 63°; C2-C3-C4-C5 -97°; C4-C5-C6-C7 147° | 0.0
2: H10-O1-C2-C3 62°; O1-C2-C3-C4 -61°; C2-C3-C4-C5 115°; C4-C5-C6-C7 -124° | 4.5
3: H10-O1-C2-C3 65°; O1-C2-C3-C4 178°; C2-C3-C4-C5 106°; C4-C5-C6-C7 -145° | 9.5
4: H10-O1-C2-C3 -178°; O1-C2-C3-C4 62°; C2-C3-C4-C5 117°; C4-C5-C6-C7 -146° | 10.4
5: H10-O1-C2-C3 -62°; O1-C2-C3-C4 -176°; C2-C3-C4-C5 -105°; C4-C5-C6-C7 -135° | 10.8

OCC/C=C/[C@H]1C[C@@H]1[SiH3]

1: H10-O1-C2-C3 50°; O1-C2-C3-C4 -63°; C2-C3-C4-C5 108°; C4-C5-C6-C7 -90° | 0.0
2: H10-O1-C2-C3 -47°; O1-C2-C3-C4 63°; C2-C3-C4-C5 -106°; C4-C5-C6-C7 -93° | 0.2
3: H10-O1-C2-C3 -49°; O1-C2-C3-C4 63°; C2-C3-C4-C5 -107°; C4-C5-C6-C7 20° | 0.3
4: H10-O1-C2-C3 178°; O1-C2-C3-C4 177°; C2-C3-C4-C5 116°; C4-C5-C6-C7 -91° | 5.9
5: H10-O1-C2-C3 49°; O1-C2-C3-C4 -65°; C2-C3-C4-C5 -15°; C4-C5-C6-C7 -34° | 9.5

OCC/C=C\[C@H]1C[C@H]1[SiH3]

1: H10-O1-C2-C3 55°; O1-C2-C3-C4 -64°; C2-C3-C4-C5 96°; C4-C5-C6-C7 157° | 0.0
2: H10-O1-C2-C3 -55°; O1-C2-C3-C4 64°; C2-C3-C4-C5 -98°; C4-C5-C6-C7 155° | 0.9
3: H10-O1-C2-C3 52°; O1-C2-C3-C4 -62°; C2-C3-C4-C5 106°; C4-C5-C6-C7 61° | 9.2
4: H10-O1-C2-C3 -174°; O1-C2-C3-C4 64°; C2-C3-C4-C5 130°; C4-C5-C6-C7 -166° | 10.2
5: H10-O1-C2-C3 -180°; O1-C2-C3-C4 -176°; C2-C3-C4-C5 -111°; C4-C5-C6-C7 -160° | 11.4

OCC/C=C/[C@H]1C[C@H]1c1ccc(C(F)(F)F)cc1

1: H19-O1-C2-C3 -46°; O1-C2-C3-C4 65°; C2-C3-C4-C5 -100°; C4-C5-C6-C7 157°; C7-C8-C9-C10 147° | 0.0
2: H19-O1-C2-C3 57°; O1-C2-C3-C4 -65°; C2-C3-C4-C5 101°; C4-C5-C6-C7 9°; C7-C8-C9-C10 153° | 0.2
3: H19-O1-C2-C3 -49°; O1-C2-C3-C4 65°; C2-C3-C4-C5 15°; C4-C5-C6-C7 147°; C7-C8-C9-C10 -36° | 8.4
4: H19-O1-C2-C3 69°; O1-C2-C3-C4 -61°; C2-C3-C4-C5 -105°; C4-C5-C6-C7 151°; C7-C8-C9-C10 -32° | 8.7
5: H19-O1-C2-C3 -67°; O1-C2-C3-C4 -61°; C2-C3-C4-C5 -121°; C4-C5-C6-C7 148°; C7-C8-C9-C10 146° | 8.9